## Electron affinities of radicals (computed, isolated molecules, 298.15 K, ±0.6 kcal/mol)

| radical | anion | electron affinity (kcal/mol) |
| --- | --- | --- |
| O=C(C=CC(O)O)[C]1CO1 | O=C(C=CC(O)O)[C-]1CO1 | 57.2 |
| O=C([CH]c1ccccc1)C=CC(O)S | O=C(C=CC(O)S)[CH-]c1ccccc1 | 58.9 |
| [O]C(O)C=CC(=O)C1CO1 | O=C(C=CC([O-])O)C1CO1 | 68.4 |
| O=C(C=CC(O)[S])Cc1ccccc1 | O=C(C=CC(O)[S-])Cc1ccccc1 | 70.4 |
| [O]C(C=CC(=O)[N+](=O)[O-])Oc1ccccc1 | O=C(C=CC([O-])Oc1ccccc1)[N+](=O)[O-] | 87.1 |